# Computed electron affinities of radicals (isolated molecules, 298.15 K, ±2 kJ/mol)

radical: anion; electron affinity (kJ/mol)
- COC1=CC=C(CN)[N]1: COc1ccc(CN)[n-]1; 177.0
- N#Cc1ccc(C=NC(=O)[CH]Cl)cc1: N#Cc1ccc(C=NC(=O)[CH-]Cl)cc1; 267.0
- OCC(O)C[S]: OCC(O)C[S-]; 253.7
- NCOC(=O)[C](N)CO: NCOC(=O)[C-](N)CO; 127.5
- [NH]C(CO)C(=O)OCN: [NH-]C(CO)C(=O)OCN; 166.3
- NCOC(=O)C(N)C[O]: NCOC(=O)C(N)C[O-]; 245.0
- [C]#CCC=CB(O)O: [C-]#CCC=CB(O)O; 338.7
- C#CCC=CB([O])O: C#CCC=CB([O-])O; 308.9
- [O-][N+]#C[C]1CO1: [O-][N+]#C[C-]1CO1; 167.6